# Computed geometry (gas phase, Å, at the energy minimum)

35
C12H15ClN2O4S
C 0.0416 0.1147 0.4989
H 3.8428 -3.6630 0.2644
H -0.9459 0.1996 3.1842
C -0.9555 -0.7887 0.5175
C 0.9918 0.2175 -0.6872
C 0.2028 1.1310 1.5947
C 0.3097 0.8607 -1.9033
C -0.9188 4.4950 -1.2256
H 2.2347 -4.2239 0.7645
H -0.6903 -1.9096 -1.3838
S 0.5074 3.6795 -1.6951
C 2.0107 -1.8707 -0.2726
H -0.7056 1.9328 3.3633
H 1.0524 0.9483 -2.6943
C -1.9220 3.5927 -1.0338
H -3.6246 -3.2015 0.6844
C -0.3382 2.1762 -1.6085
O 2.2432 -1.6265 0.8754
H -1.8722 1.3264 2.1878
H -0.4772 0.1818 -2.2284
H -0.9498 5.5650 -1.1160
O 2.2660 -3.0035 -0.9139
H 0.2786 2.1206 1.1353
H -2.9282 3.8384 -0.7345
C 2.8733 -4.0051 -0.0864
H 1.1705 0.9558 2.0699
O -2.9588 -2.5186 0.7844
C -1.2663 -1.8018 -0.4772
H -1.6276 -0.7705 1.3599
H 2.9790 -4.8753 -0.7226
N -1.5906 2.2818 -1.2574
C -0.8982 1.1421 2.6403
N -2.2258 -2.6548 -0.4005
Cl 2.4613 1.1941 -0.3158
O 1.4299 -1.0408 -1.1682

Structure: CC/C(=C/C=N\O)[C@](Cl)(Cc1nccs1)OC(=O)OC

35
C12H15ClN2O4S
H 0.0640 -1.0983 -1.2664
S -1.6160 -0.8262 2.5122
H 0.4773 1.0934 2.3788
C 1.2665 -0.4883 0.3483
O 0.1436 1.1045 -0.9620
O -1.1263 2.0573 -2.3981
O -0.5050 3.2613 -0.5972
C 3.6539 -1.0982 0.9213
C -1.9000 3.1830 -2.8286
H 1.7040 -3.1920 0.3815
N 0.6200 -3.7461 -1.1722
H 2.2896 -0.0131 2.1652
C -3.1425 -1.0909 1.7909
C -1.3606 0.5160 1.4573
H 4.0373 -0.2246 0.3988
C -0.0899 1.3034 1.4746
C 0.7509 -1.4014 -0.4937
H -3.7944 -1.8837 2.1131
Cl 2.2413 2.0410 0.3151
C 2.2428 -0.8303 1.4467
H -2.6870 3.3887 -2.1081
C -0.5076 2.2532 -1.2427
C 0.7994 0.9491 0.2678
H -2.3190 2.8920 -3.7843
C 1.0591 -2.8172 -0.4009
H 3.6609 -1.9353 0.2253
H -1.2660 4.0586 -2.9355
O -0.2082 -3.2388 -2.1771
H -0.4476 -4.0325 -2.6595
H 1.8782 -1.7027 1.9922
H -4.2379 -0.0993 0.2039
N -2.3419 0.7458 0.6301
H 4.3280 -1.3310 1.7447
H -0.3144 2.3651 1.4426
C -3.3525 -0.1627 0.8157

Structure: CC/C(=C\C=N/O)[C@](Cl)(Cc1nccs1)OC(=O)OC

35
C12H15ClN2O4S
C 0.4526 -0.1924 -1.4822
H 2.6087 4.1041 2.3289
H 2.0318 0.6211 -2.7203
C -3.1755 1.8415 -0.8670
H -0.6780 -5.6666 -3.2851
H -0.1175 -3.1941 0.2132
C -0.1375 -3.0876 -1.9298
H -3.8532 2.1757 -1.6329
C 1.9131 -0.1164 -1.9276
S -3.0040 0.1879 -0.4698
C -2.3608 2.5897 -0.0706
H -2.2782 3.6640 -0.1076
H 2.2513 -1.0821 -2.3027
O 0.7273 1.0563 3.1916
H 0.1257 0.7897 -1.1447
H -0.1797 -0.4572 -2.3293
N -1.6116 1.8891 0.8398
C 0.2498 -1.2048 -0.3815
C -1.1516 -0.4260 1.5631
C 0.2772 -0.6868 1.0504
O 1.8736 2.3309 1.7280
C 1.1686 1.2698 2.0997
O 1.0769 0.4760 1.0131
H -1.6780 -1.3767 1.5104
Cl 1.0291 -1.8827 2.1628
C 2.0538 3.2892 2.7778
O -0.4919 -4.7275 -3.3513
H 1.0882 3.6312 3.1396
H 2.6138 2.8476 3.5975
H -0.0142 -2.4998 -2.8340
H 2.5533 0.1681 -1.0956
C -0.0083 -2.5026 -0.6118
H -1.1042 -0.0989 2.5974
C -1.8502 0.6100 0.7431
N -0.4002 -4.3397 -2.0130

Structure: CC/C(=C\C=N\O)[C@](Cl)(Cc1nccs1)OC(=O)OC

36
C12H17BrClN3OS
C 1.7752 1.4539 0.5885
C 1.3140 -0.8572 1.2063
C 1.3289 0.2099 0.1435
H 0.7302 -2.6846 -0.7896
N 0.9781 -0.0147 -1.1152
C 1.0590 1.0442 -1.9308
H -1.1906 -1.1216 -0.4245
C 0.5074 -3.0449 0.2141
H 1.3859 -3.5641 0.5950
H -0.0094 -0.3675 -4.7400
S 2.2158 1.4804 2.2823
N 1.4447 2.2785 -1.6134
H 0.4041 -1.1862 -3.1998
C -2.1478 2.2109 1.3165
C -2.2542 0.8615 0.6536
C 1.8119 2.4768 -0.3436
C 1.3655 -0.1164 2.5512
H -2.0248 0.9183 -0.4139
H 0.5828 1.6970 -3.7661
H 1.9210 -0.6756 3.2995
H 0.3619 0.0861 2.9124
Cl -1.7581 -0.2618 -3.1624
O -1.3029 -0.0017 1.2815
C -1.1361 -1.2090 0.6596
C 0.1528 -1.8749 1.1250
H -2.3789 2.1353 2.3774
H -0.3126 -3.7575 0.1578
H -3.2506 0.4302 0.7707
H -2.8493 2.9058 0.8579
C 0.0049 -0.2927 -3.6605
H -0.0163 -2.2481 2.1377
H 2.1275 3.4786 -0.0826
Br -2.6748 -2.4232 1.0717
H -1.1406 2.6108 1.2076
H 2.2479 -1.4182 1.0887
N 0.7274 0.8416 -3.2561

Structure: CCO[C@H](Br)[C@@H](C)[C@@H]1CSc2cnc(NCCl)nc21

23
C7H13NO2
H 0.6078 2.4979 -2.6812
C -0.0699 0.4069 -1.0004
H -2.1735 -0.8962 -0.0907
H -1.9029 -3.0600 1.1624
H 2.0082 0.1635 -1.2856
H 2.6712 2.3490 -0.3266
H 0.7933 -0.8452 0.6224
H -3.2935 -1.7895 2.3652
H 1.6327 1.4799 0.8039
O -0.1797 -2.4404 2.1122
H 1.0659 0.9901 -3.4555
C 1.6656 1.9603 -0.1733
O -1.0666 0.7404 -1.6109
N -2.3230 -1.6793 2.6229
H -2.1577 -0.6984 2.8102
H 2.3193 2.0826 -2.8512
H 0.9731 2.8024 -0.1624
C -1.4430 -2.1509 1.5657
C 1.2950 0.9934 -1.3024
H -0.3526 -2.8370 2.9696
C 1.3259 1.6803 -2.6552
C -1.2734 -1.1647 0.4518
C -0.1221 -0.5853 0.1091

Structure: CC(C)C(=O)/C=C/[C@H](N)O